# Calculated deprotonation enthalpies (gas phase, 298.15 K, machine-learned potential, ±2 kJ/mol)

## CC(C)(CC#N)C1CC1

ion formed: atom | deprotonation enthalpy (kJ/mol)
- CC(C)([CH-]C#N)C1CC1: C | 1549.5

## CC(C)(CC=O)C(=O)O

- CC(C)(CC=O)C(=O)[O-]: O | 1407.2

## CC(C)(CC=O)C1CC1

- CC(C)([CH-]C=O)C1CC1: C | 1501.5

## CC(C)(CCN)C(N)=O

- CC(C)(CCN)C([NH-])=O: N | 1483.7

## CC(C)(CCO)C(=O)O

- CC(C)(CCO)C(=O)[O-]: O | 1397.7

## CC(C)(CCO)C(N)=O

- CC(C)(CCO)C([NH-])=O: N | 1482.3

## CC(C)(CCO)C1CC1

- CC(C)(CC[O-])C1CC1: O | 1564.6